# Calculated bonds broken and formed (isolated molecules, 298.15 K, bond dissociation enthalpies in kcal/mol, from a machine-learned potential, ±0.6 kcal/mol)

COCOC(=O)C(O)C(=O)OC + O (water) -> COC(=O)O + COCOC(=O)CO; broken C-C in COCOC(=O)C(O)C(=O)OC 74.7, O-H in O (water) 118.6; formed C-O in COC(=O)O 111.9, C-H in COCOC(=O)CO 84.6; ΔH 193.3 - 196.5 = -3.2 kcal/mol